Bond dissociation enthalpy by substituent, computed (gas phase, 298.15 K, ±2 kJ/mol)

{"substituent": "ethynyl", "molecule": "C#Cc1cncc(C(C)=O)c1", "product": "C#Cc1[c]ncc(C(C)=O)c1 + [H]", "bond_dissociation_enthalpy_kj_per_mol": 454}
{"substituent": "fluoro", "molecule": "CC(=O)c1cncc(F)c1", "product": "CC(=O)c1cn[c]c(F)c1 + [H]", "bond_dissociation_enthalpy_kj_per_mol": 454}
{"substituent": "acetamido", "molecule": "CC(=O)Nc1cncc(C(C)=O)c1", "product": "CC(=O)Nc1[c]ncc(C(C)=O)c1 + [H]", "bond_dissociation_enthalpy_kj_per_mol": 444}
{"substituent": "methylthio", "molecule": "CSc1cncc(C(C)=O)c1", "product": "CSc1[c]ncc(C(C)=O)c1 + [H]", "bond_dissociation_enthalpy_kj_per_mol": 449}
{"substituent": "chloro", "molecule": "CC(=O)c1cncc(Cl)c1", "product": "CC(=O)c1cn[c]c(Cl)c1 + [H]", "bond_dissociation_enthalpy_kj_per_mol": 455}

{"substituent": "H", "molecule": "OCCCc1cccs1", "product": "O[CH]CCc1cccs1 + [H]", "bond_dissociation_enthalpy_kj_per_mol": 396}
{"substituent": "dimethylphosphino", "molecule": "CP(C)C(CO)Cc1cccs1", "product": "CP(C)C([CH]O)Cc1cccs1 + [H]", "bond_dissociation_enthalpy_kj_per_mol": 391}
{"substituent": "acetyl", "molecule": "CC(=O)C(CO)Cc1cccs1", "product": "CC(=O)C([CH]O)Cc1cccs1 + [H]", "bond_dissociation_enthalpy_kj_per_mol": 391}
{"substituent": "isopropyl", "molecule": "CC(C)C(CO)Cc1cccs1", "product": "CC(C)C([CH]O)Cc1cccs1 + [H]", "bond_dissociation_enthalpy_kj_per_mol": 400}
{"substituent": "cyclobutyl", "molecule": "OCC(Cc1cccs1)C1CCC1", "product": "O[CH]C(Cc1cccs1)C1CCC1 + [H]", "bond_dissociation_enthalpy_kj_per_mol": 399}

{"substituent": "carbamoyl", "molecule": "CCc1cnc(C(N)=O)nc1", "product": "CCc1[c]nc(C(N)=O)nc1 + [H]", "bond_dissociation_enthalpy_kj_per_mol": 443}
{"substituent": "isopropyl", "molecule": "CCc1cnc(C(C)C)nc1", "product": "CCc1[c]nc(C(C)C)nc1 + [H]", "bond_dissociation_enthalpy_kj_per_mol": 441}
{"substituent": "methylthio", "molecule": "CCc1cnc(SC)nc1", "product": "CCc1[c]nc(SC)nc1 + [H]", "bond_dissociation_enthalpy_kj_per_mol": 443}
{"substituent": "ethyl", "molecule": "CCc1cnc(CC)nc1", "product": "CCc1[c]nc(CC)nc1 + [H]", "bond_dissociation_enthalpy_kj_per_mol": 441}
{"substituent": "methylsulfonyl", "molecule": "CCc1cnc(S(C)(=O)=O)nc1", "product": "CCc1[c]nc(S(C)(=O)=O)nc1 + [H]", "bond_dissociation_enthalpy_kj_per_mol": 449}